Geometry (computed, gas phase, Å, at the energy minimum)

OCC[C@@H]1C[C@H]1/C=C\C(F)(F)F, C8H11F3O

Rotational constants (GHz): 1.384, 0.543, 0.457

23
OCC[C@@H]1C[C@H]1/C=C\C(F)(F)F
F -2.5113 -0.3195 0.4630
H -0.4905 0.9352 1.8710
H 0.4793 -1.9024 -1.5976
C 0.1781 0.1325 -0.9040
H -1.7905 -2.6723 -1.5054
H 1.9842 -0.0041 -2.1968
H 1.1535 2.2467 0.6363
F -3.8181 -1.5552 -0.7250
H 0.4824 -1.0241 2.2074
H 2.4883 1.3902 1.4010
H 1.9074 -0.6972 0.1827
C -0.2876 -1.2083 -1.2701
C 0.5525 0.9175 2.1977
O 0.8709 -0.3464 2.7631
C 1.4336 0.2454 -0.0593
H 0.6649 1.6446 2.9998
C 1.4740 0.6412 -1.4968
F -2.9352 0.2172 -1.5745
H 1.5188 1.6951 -1.7275
C -2.6967 -0.8295 -0.7686
C 1.4657 1.2780 1.0364
H -0.5809 0.8766 -0.7108
C -1.5430 -1.6613 -1.2218

OCC[C@@H]1C[C@@H]1/C=C/F, C7H11FO

Rotational constants (GHz): 2.849, 0.766, 0.709

20
OCC[C@@H]1C[C@@H]1/C=C/F
C -0.3366 -0.7999 -1.2752
H 0.5029 -0.8352 2.3728
C -0.6746 0.7931 0.7869
H -0.5622 0.9649 -2.5899
H 0.4644 -2.4318 0.0038
H -0.9381 -1.5214 -1.8126
H 1.4135 -0.8784 0.0873
O 0.4780 0.0220 2.8025
H 2.2707 -0.0294 -1.9284
F 1.8576 1.5652 -3.0981
H -1.5783 0.2397 2.6616
H -1.5253 1.4086 0.4823
C -0.6565 0.7123 2.3042
H -1.6420 -1.1453 0.4554
C -0.7775 -0.5680 0.1501
C 0.1607 0.3144 -2.1127
C 0.4747 -1.3621 -0.1413
C 1.4475 0.5444 -2.3266
H 0.2303 1.2963 0.4436
H -0.6091 1.7106 2.7342

OCC[C@@H]1C[C@H]1/C=C/F, C7H11FO

Rotational constants (GHz): 2.306, 0.928, 0.737

20
OCC[C@@H]1C[C@H]1/C=C/F
H 1.8523 2.4180 -0.6714
H -1.6658 0.8856 -0.0846
C 0.8543 0.7118 0.3180
H 1.9144 -0.6215 1.7517
C 1.1888 1.5775 -0.8343
H 0.0417 0.5969 -2.3642
H -2.8611 -1.3306 1.1537
H -0.6182 -2.3238 1.1327
H 0.4175 1.2352 1.1601
H -2.2228 -1.3662 -0.4886
C 1.7524 -0.4393 0.6992
C 0.3824 -0.7097 0.1467
C -2.0960 -0.9142 0.5016
F 1.0539 2.1916 -3.0752
H 2.5979 -0.6349 0.0571
C -0.7112 -1.2390 1.0371
H -0.6050 -0.8134 2.0377
H 0.3643 -1.0878 -0.8683
C 0.7137 1.3845 -2.0568
O -2.3534 0.4792 0.4477

OCC[C@@H]1C[C@@H]1/C=C/[SiH3], C7H14OSi

Rotational constants (GHz): 1.880, 0.765, 0.590

23
OCC[C@@H]1C[C@@H]1/C=C/[SiH3]
Si 0.4008 -2.8200 -2.1592
C 1.6764 1.0209 1.6608
H -0.0777 1.4022 2.8157
H 0.1224 -3.5470 -0.9048
C -0.9805 0.8052 -0.5240
H 1.6287 0.2939 -0.1483
H -0.3501 -3.4505 -3.2644
H 2.2086 0.7269 2.5636
H -0.4309 2.5844 0.6311
H 1.8392 -2.9229 -2.4774
C -0.1132 -1.0560 -1.9348
H -0.0817 -0.1518 2.0026
C -2.0417 1.1080 0.5090
H -0.6407 -1.2631 0.0851
C -0.6334 1.5295 0.7721
H -0.0540 -0.3573 -2.7663
O 2.1649 0.1702 0.6388
C -0.5699 -0.5873 -0.7622
H -0.9853 1.4279 -1.4090
H -2.7801 1.8570 0.2690
H 1.9330 2.0655 1.4506
C 0.1767 0.9009 1.8780
H -2.4118 0.2635 1.0738